# Computed geometry and vibrations (isolated molecules, Å, at the energy minimum)

## C=C(/C=C/c1ccc(C)cc1)B(O)O, C11H13BO2

Vibrational wavenumbers, cm⁻¹: 15, 26, 44, 59, 87, 137, 148, 191, 244, 278, 312, 347, 365, 408, 412, 483, 503, 516, 562, 582, 617, 651, 679, 715, 726, 738, 784, 826, 846, 868, 892, 954, 962, 983, 1002, 1008, 1010, 1025, 1038, 1041, 1064, 1133, 1203, 1227, 1244, 1254, 1292, 1330, 1335, 1354, 1387, 1418, 1430, 1446, 1461, 1496, 1501, 1553, 1613, 1631, 1661, 1674, 3038, 3105, 3128, 3130, 3138, 3144, 3166, 3171, 3184, 3196, 3231, 3855, 3864
Zero-point energy: 575.0 kJ/mol
Entropy at 298.15 K (vibrations below 60 cm^-1 counted as 60): 498.5 J/(mol K)
Rotational constants (GHz): 2.070, 0.258, 0.233

27
C11H13BO2
C 2.671 0.927 -3.234
C 2.326 0.073 -2.250
C 1.251 0.443 -1.330
C 0.603 -0.406 -0.510
C -0.504 -0.073 0.389
C -1.089 1.198 0.452
C -2.138 1.454 1.320
C -2.648 0.459 2.158
C -3.809 0.739 3.068
C -2.064 -0.803 2.101
C -1.013 -1.065 1.230
B 3.170 -1.241 -2.083
O 3.750 -1.791 -3.183
O 3.401 -1.833 -0.873
H 3.451 0.677 -3.939
H 2.174 1.883 -3.354
H 0.945 1.484 -1.359
H 0.885 -1.454 -0.514
H -0.727 1.994 -0.184
H -2.574 2.445 1.349
H -3.831 0.041 3.902
H -3.760 1.751 3.468
H -4.754 0.644 2.530
H -2.435 -1.592 2.743
H -0.577 -2.056 1.201
H 4.295 -2.547 -2.953
H 2.999 -1.351 -0.148

## C=C(/C=C\c1ccc(C)cc1)C(C)(C)C, C15H20

Vibrational wavenumbers, cm⁻¹: 9, 23, 32, 45, 87, 131, 168, 201, 232, 262, 273, 288, 325, 330, 345, 366, 371, 406, 413, 426, 467, 489, 519, 601, 642, 674, 709, 721, 734, 784, 801, 832, 846, 850, 899, 930, 946, 954, 960, 962, 972, 984, 994, 1008, 1040, 1049, 1051, 1064, 1131, 1181, 1200, 1208, 1244, 1245, 1253, 1257, 1319, 1323, 1343, 1396, 1399, 1417, 1424, 1433, 1444, 1458, 1487, 1492, 1495, 1497, 1502, 1509, 1513, 1528, 1553, 1613, 1662, 1671, 1681, 3026, 3030, 3034, 3038, 3101, 3103, 3104, 3109, 3111, 3112, 3117, 3126, 3136, 3156, 3158, 3167, 3168, 3184, 3206, 3246
Zero-point energy: 804.6 kJ/mol
Entropy at 298.15 K (vibrations below 60 cm^-1 counted as 60): 525.2 J/(mol K)
Rotational constants (GHz): 1.369, 0.290, 0.267

35
C15H20
C 1.376 -1.381 -0.183
C 1.185 -0.439 -1.113
C 1.437 0.981 -0.779
C 0.996 1.676 0.282
C 0.063 1.256 1.342
C -1.057 0.455 1.097
C -1.922 0.112 2.124
C -1.704 0.551 3.433
C -2.636 0.150 4.541
C -0.601 1.363 3.673
C 0.263 1.719 2.642
C 0.784 -0.740 -2.552
C 1.905 -0.299 -3.502
C 0.527 -2.227 -2.773
C -0.492 0.037 -2.893
H 1.684 -1.108 0.817
H 1.227 -2.431 -0.385
H 2.086 1.517 -1.462
H 1.377 2.686 0.392
H -1.252 0.108 0.092
H -2.788 -0.501 1.908
H -2.497 -0.899 4.804
H -2.460 0.745 5.434
H -3.676 0.278 4.244
H -0.417 1.731 4.674
H 1.110 2.360 2.851
H 2.845 -0.789 -3.245
H 1.646 -0.569 -4.526
H 2.060 0.779 -3.475
H 0.218 -2.392 -3.805
H 1.424 -2.819 -2.592
H -0.266 -2.595 -2.121
H -1.329 -0.303 -2.282
H -0.361 1.105 -2.724
H -0.754 -0.115 -3.941